Computed bond strengths (isolated molecules, 298.15 K, ±0.5 kcal/mol):

**C=CC(=C)COC=C[Si](C)(C)C**

| bond | radicals formed | bond dissociation enthalpy (kcal/mol) |
| --- | --- | --- |
| C-C | [CH]=C (vinyl radical) + C=[C]COC=C[Si](C)(C)C | 115.0 |
| C-C | C=[C]C=C + [CH2]OC=C[Si](C)(C)C | 89.7 |
| C-O | [CH2]C(=C)C=C + C[Si](C)(C)C=C[O] | 53.2 |
| C-O | C=CC(=C)C[O] + [CH]=C[Si](C)(C)C | 99.8 |
| C-Si | [CH]=COCC(=C)C=C + C[Si](C)C | 105.7 |
| C-Si | C=CC(=C)COC=C[Si](C)C + [CH3] (methyl radical) | 91.9 |
| C-H | [CH]=CC(=C)COC=C[Si](C)(C)C + [H] (hydrogen atom) | 111.1 |
| C-H | C=[C]C(=C)COC=C[Si](C)(C)C + [H] (hydrogen atom) | 102.2 |
| C-H | [CH]=C(C=C)COC=C[Si](C)(C)C + [H] (hydrogen atom) | 112.9 |
| C-H | C=CC(=C)[CH]OC=C[Si](C)(C)C + [H] (hydrogen atom) | 85.9 |
| C-H | C=CC(=C)CO[C]=C[Si](C)(C)C + [H] (hydrogen atom) | 107.5 |
| C-H | C=CC(=C)COC=[C][Si](C)(C)C + [H] (hydrogen atom) | 104.2 |
| C-H | [CH2][Si](C)(C)C=COCC(=C)C=C + [H] (hydrogen atom) | 101.3 |

**C=CCC=COCC(=C)C(C)(C)C**

| bond | radicals formed | bond dissociation enthalpy (kcal/mol) |
| --- | --- | --- |
| C-C | [CH]=C (vinyl radical) + [CH2]C=COCC(=C)C(C)(C)C | 84.0 |
| C-C | [CH2]C=C (allyl radical) + [CH]=COCC(=C)C(C)(C)C | 86.7 |
| C-O | [CH]=CCC=C + C=C(C[O])C(C)(C)C | 100.4 |
| C-O | C=CCC=C[O] + [CH2]C(=C)C(C)(C)C | 48.2 |
| C-C | [CH2]OC=CCC=C + C=[C]C(C)(C)C | 94.3 |
| C-C | C=[C]COC=CCC=C + C[C](C)C (tert-butyl radical) | 94.7 |
| C-C | C=CCC=COCC(=C)[C](C)C + [CH3] (methyl radical) | 73.2 |
| C-H | [CH]=CCC=COCC(=C)C(C)(C)C + [H] (hydrogen atom) | 111.0 |
| C-H | C=[C]CC=COCC(=C)C(C)(C)C + [H] (hydrogen atom) | 107.8 |
| C-H | C=C[CH]C=COCC(=C)C(C)(C)C + [H] (hydrogen atom) | 75.4 |
| C-H | C=CC[C]=COCC(=C)C(C)(C)C + [H] (hydrogen atom) | 110.1 |
| C-H | C=CCC=[C]OCC(=C)C(C)(C)C + [H] (hydrogen atom) | 108.7 |
| C-H | C=CCC=CO[CH]C(=C)C(C)(C)C + [H] (hydrogen atom) | 84.0 |
| C-H | [CH]=C(COC=CCC=C)C(C)(C)C + [H] (hydrogen atom) | 111.3 |
| C-H | [CH2]C(C)(C)C(=C)COC=CCC=C + [H] (hydrogen atom) | 101.8 |

**C=CCC=COCC(=C)CCO**

| bond | radicals formed | bond dissociation enthalpy (kcal/mol) |
| --- | --- | --- |
| C-C | [CH]=C (vinyl radical) + [CH2]C=COCC(=C)CCO | 84.6 |
| C-C | [CH2]C=C (allyl radical) + [CH]=COCC(=C)CCO | 88.3 |
| C-O | [CH]=CCC=C + C=C(C[O])CCO | 101.0 |
| C-O | C=CCC=C[O] + [CH2]C(=C)CCO | 49.0 |
| C-C | [CH2]OC=CCC=C + C=[C]CCO | 97.2 |
| C-C | C=[C]COC=CCC=C + [CH2]CO | 101.6 |
| C-C | [CH2]C(=C)COC=CCC=C + [CH2]O | 75.3 |
| C-O | [CH2]CC(=C)COC=CCC=C + [OH] (hydroxyl radical) | 95.8 |
| C-H | [CH]=CCC=COCC(=C)CCO + [H] (hydrogen atom) | 111.3 |
| C-H | C=[C]CC=COCC(=C)CCO + [H] (hydrogen atom) | 108.1 |
| C-H | C=C[CH]C=COCC(=C)CCO + [H] (hydrogen atom) | 75.6 |
| C-H | C=CC[C]=COCC(=C)CCO + [H] (hydrogen atom) | 109.9 |
| C-H | C=CCC=[C]OCC(=C)CCO + [H] (hydrogen atom) | 108.7 |
| C-H | C=CCC=CO[CH]C(=C)CCO + [H] (hydrogen atom) | 84.2 |
| C-H | [CH]=C(CCO)COC=CCC=C + [H] (hydrogen atom) | 111.5 |
| C-H | C=CCC=COCC(=C)[CH]CO + [H] (hydrogen atom) | 90.5 |
| C-H | C=CCC=COCC(=C)C[CH]O + [H] (hydrogen atom) | 95.5 |
| O-H | C=CCC=COCC(=C)CC[O] + [H] (hydrogen atom) | 106.9 |